Enthalpies of isomers, computed (isolated molecules, 298.15 K, ±0.01 eV)

**C5H12O2S**

isomer: enthalpy above the lowest of these (eV)
CC[C@@H](O)C[S@](C)=O: 0.000
CC[C@@H](O)C[S@@](C)=O: 0.018

**C11H22NOP**

C[C@@H](CP(C)C)[C@]12CCN[C@H]1OCC2: 0.000
C[C@@H](CP(C)C)[C@@]12CCN[C@@H]1OCC2: 0.031
C[C@@H](CP(C)C)[C@]12CCN[C@@H]1OCC2: 0.953
C[C@@H](CP(C)C)[C@@]12CCN[C@H]1OCC2: 0.974

**C14H20N2O4**

C=C[C@@H]1C[C@@H]2O[C@@H](O)CC[C@](C)(C(=O)O)[C@H]2[C@@H](C#N)N1: 0.000
C=C[C@@H]1C[C@H]2O[C@@H](O)CC[C@@](C)(C(=O)O)[C@@H]2[C@H](C#N)N1: 0.160
C=C[C@@H]1C[C@H]2O[C@@H](O)CC[C@@](C)(C(=O)O)[C@@H]2[C@@H](C#N)N1: 0.162
C=C[C@@H]1C[C@@H]2O[C@@H](O)CC[C@](C)(C(=O)O)[C@@H]2[C@H](C#N)N1: 0.303